Deprotonation enthalpies of CS(=O)C=CBr (computed, isolated molecules, 298.15 K, machine-learned potential, ±0.4 kcal/mol):

ion formed: atom, deprotonation enthalpy (kcal/mol)
[CH2-]S(=O)C=CBr: C, 365.4